Proton affinities (calculated, isolated molecules, 298.15 K, machine-learned potential, ±0.4 kcal/mol)

O=NC(Cc1ccco1)Oc1ccccc1:

ion formed,atom,proton affinity (kcal/mol)
O=NC(Cc1ccco1)[OH+]c1ccccc1,O,193.3

O=NC(O)CCCO:

ion formed,atom,proton affinity (kcal/mol)
O=NC(O)CCC[OH2+],O,201.0

O=NC(S)CCc1ccccc1:

ion formed,atom,proton affinity (kcal/mol)
O=NC([SH2+])CCc1ccccc1,S,190.3

O=NC(S)C[SiH3]:

ion formed,atom,proton affinity (kcal/mol)
O=NC([SH2+])C[SiH3],S,183.4

O=NCCC(=O)O:

ion formed,atom,proton affinity (kcal/mol)
O=NCCC(O)=[OH+],O,191.3

O=NCCC1CO1:

ion formed,atom,proton affinity (kcal/mol)
O=NCCC1C[OH+]1,O,195.9

O=NCCCCO:

ion formed,atom,proton affinity (kcal/mol)
O=NCCCC[OH2+],O,196.1

O=NCCCO:

ion formed,atom,proton affinity (kcal/mol)
O=NCCC[OH2+],O,194.9